# Isomers of C10H13F3O2 (calculated, isolated molecules, 298.15 K, ±0.7 kcal/mol)

isomer: enthalpy above the lowest of these (kcal/mol)
- C=C[C@H]1[C@@H](OC(F)(F)F)CCC[C@@H]1C=O: 0.0
- O=C1[C@@H](OC(F)(F)F)CC[C@@H]1C1CCC1: 7.0
- CO[C@@H]1CCCC[C@H]1C#COC(F)(F)F: 46.9